Calculated electron affinities of radicals (gas phase, 298.15 K, machine-learned potential, ±0.018 eV)

| radical | anion | electron affinity (eV) |
| --- | --- | --- |
| [S]c1nnc[nH]1 | [S-]c1nnc[nH]1 | 2.819 |
| SC1=NN=C[N]1 | Sc1nnc[n-]1 | 3.249 |